## Tautomeric equilibria (calculated, gas phase, 298.15 K, machine-learned potential, ±1.4 kJ/mol)

| tautomer A | tautomer B | ΔH (A to B) (kJ/mol) | ΔG (A to B) (kJ/mol) |
| --- | --- | --- | --- |
| NNc1nn[nH]n1 | NNc1nnn[nH]1 | 3.3 | 3.6 |
| NN=c1nn[nH][nH]1 | NNc1nnn[nH]1 | -100.9 | -101.6 |
| N=NC1=NNNN1 | NNc1nnn[nH]1 | -188.8 | -189.1 |
| NN=c1[nH]nn[nH]1 | NNc1nnn[nH]1 | -36.8 | -33.9 |
| C#CC(O)=CC=C | C#CC(=O)CC=C | -8.5 | -10.8 |
| C#CC(=O)C=CC | C#CC(=O)CC=C | 23.2 | 21.9 |
| N#CC=CC=C(N)O | N#CC=CCC(N)=O | -65.2 | -64.7 |
| N#CC=CCC(=N)O | N#CC=CCC(N)=O | -52.5 | -53.0 |